Elephant cut from diamond, C86H78, heated, 1.5 ps at each temperature, computed:

temperature (K),bonds left from before heating,pieces,outcome
300,100%,1,holds its shape
700,100%,1,holds its shape
1100,100%,1,holds its shape
1600,100%,1,holds its shape
2200,100%,1,holds its shape

---

Horse cut from zinc sulfide, Zn20S20:

Root-mean-square spreads of the atoms along three axes (Å): as cut 6.2 × 3.2 × 1.7, relaxed 3.7 × 2.1 × 1.9

Energy released: 36.4 eV, ±2%

As cut (Å):
S -9.40 -1.34 4.06
Zn -8.06 -2.70 -5.40
Zn -8.05 -2.70 -0.04
Zn -8.08 -0.00 -2.70
Zn -8.09 0.02 2.71
Zn -8.08 2.68 -0.03
S -6.72 -4.05 -1.34
S -6.75 -1.35 -4.00
S -6.71 -1.33 1.35
S -6.70 1.29 -1.33
Zn -5.41 -2.67 -2.67
Zn -5.34 0.00 0.01
S -4.04 -1.34 -1.34
S -4.07 1.33 1.35
Zn -2.67 -2.66 -0.00
Zn -2.72 -0.03 2.66
S -1.34 -1.32 1.29
S -1.32 1.36 -1.32
Zn -0.02 -0.01 0.01
S 1.36 -1.34 -1.34
S 1.34 1.33 1.36
Zn 2.72 -2.72 -0.01
Zn 2.67 -0.02 2.68
S 4.02 -1.39 1.35
S 4.01 1.37 -1.37
Zn 5.40 -2.69 -2.73
Zn 5.41 0.02 -5.40
Zn 5.39 -0.01 -0.03
Zn 5.37 2.70 -2.65
S 6.71 -4.05 -4.04
S 6.74 -1.38 -6.71
S 6.75 -1.34 -1.35
S 6.70 -1.33 4.05
S 6.75 1.33 -4.05
S 6.70 1.34 1.37
Zn 8.09 -2.70 5.35
Zn 8.03 -0.02 2.69
Zn 8.06 0.00 8.05
S 9.44 -1.38 6.75
Zn 10.77 0.03 5.37

Relaxed (Å):
S (-4.96, -4.18, 1.31); Zn (-4.29, -4.08, -0.73); Zn (-3.00, -2.73, 1.58); Zn (-3.71, -1.29, -2.47); Zn (-5.80, -2.03, 1.02); Zn (-6.43, -0.72, -0.81); S (-1.19, -3.79, 0.83); S (-3.30, -3.53, -2.58); S (-3.99, -0.75, 1.80); S (-4.98, 0.48, -2.04); Zn (-1.37, -2.80, -1.25); Zn (-3.37, 0.46, -0.16); S (-1.67, -0.52, -1.59); S (-2.97, 2.54, 0.83); Zn (0.32, 0.14, -0.54); Zn (-1.16, 1.87, 2.01); S (-0.25, -0.21, 1.70); S (-1.91, 3.70, -0.57); Zn (0.23, 3.18, -0.01); S (1.18, 1.96, -1.69); S (0.78, 3.08, 2.22); Zn (3.29, 1.61, -1.15); Zn (1.68, 0.93, 2.47); S (3.35, 0.26, 0.77); S (5.43, 1.64, -1.89); Zn (3.77, -2.14, 0.17); Zn (2.21, -2.08, -3.31); Zn (5.87, 0.39, -0.04); Zn (4.96, -0.49, -2.68); S (1.67, -1.94, -0.78); S (0.85, -3.38, -2.12); S (5.81, -1.90, -0.95); S (2.94, -0.06, 4.18); S (3.73, -1.10, -4.41); S (6.80, 0.14, 2.07); Zn (2.53, -2.10, 3.06); Zn (4.68, 0.19, 2.84); Zn (0.50, -2.62, 1.92); S (4.44, -3.21, 2.10); Zn (6.17, -1.96, 1.49)

---

Mushroom cut from germanium, Ge25H28, heated, 1.5 ps at each temperature:

{"temperature (K)": "300", "bonds left from before heating": "100%", "pieces": "1", "outcome": "holds its shape"}
{"temperature (K)": "700", "bonds left from before heating": "100%", "pieces": "1", "outcome": "holds its shape"}
{"temperature (K)": "1100", "bonds left from before heating": "100%", "pieces": "1", "outcome": "holds its shape"}
{"temperature (K)": "1600", "bonds left from before heating": "100%", "pieces": "1", "outcome": "holds its shape"}
{"temperature (K)": "2200", "bonds left from before heating": "91%", "pieces": "1", "outcome": "bends but holds"}

---

Spider cut from gallium nitride, Ga14N14, heated, 1.5 ps at each temperature:

| temperature (K) | bonds left from before heating | pieces | outcome |
| --- | --- | --- | --- |
| 300 | 100% | 1 | bends but holds |
| 700 | 97% | 1 | bends but holds |
| 1100 | 97% | 1 | bends but holds |
| 1600 | 92% | 1 | bends but holds |
| 2200 | 81% | 1 | rearranges |

---

Spider cut from silicon, H30Si27, heated, 1.5 ps at each temperature:

temperature (K),bonds left from before heating,pieces,outcome
300,100%,1,holds its shape
700,100%,1,holds its shape
1100,100%,1,holds its shape
1600,100%,1,holds its shape
2200,100%,1,holds its shape

Relaxed (Å):
Si -6.68 -1.34 1.44
Si -5.30 -2.80 2.62
Si -5.39 -0.03 0.00
Si -4.05 -4.04 1.10
Si -4.02 -1.26 -1.45
Si -3.52 -1.86 3.82
Si -4.04 1.28 1.38
Si -2.42 -5.21 2.28
Si -2.66 -2.62 -0.14
Si -2.75 0.19 -2.77
Si -2.60 -0.07 2.62
Si -2.77 2.75 0.07
Si -1.33 -4.25 -1.16
Si -1.80 -3.51 3.79
Si -1.23 -1.28 1.17
Si -1.42 1.52 -1.39
Si -1.33 1.32 4.00
Si -1.42 4.11 1.40
Si -0.67 -5.49 0.72
Si 0.02 -2.56 2.67
Si 0.03 0.17 -0.16
Si 0.06 0.05 5.38
Si -0.02 2.74 2.68
Si 1.13 -4.32 1.62
Si 1.42 -1.23 3.98
Si 1.35 1.46 1.27
Si 2.73 0.10 2.58
H -7.67 -2.15 0.69
H -7.42 -0.44 2.35
H -6.10 -3.69 3.50
H -6.28 0.86 -0.80
H -4.85 -4.84 0.13
H -4.87 -2.13 -2.31
H -3.89 -1.48 5.21
H -4.91 2.07 2.30
H -2.85 -6.46 2.93
H -1.89 -0.60 -3.69
H -3.64 1.04 -3.60
H -3.69 3.58 -0.73
H -2.14 -5.06 -2.10
H -0.16 -3.69 -1.89
H -1.49 -4.02 5.15
H -0.63 2.47 -2.21
H -2.26 2.15 4.82
H -2.25 4.95 2.29
H -0.60 5.00 0.54
H -0.39 -6.91 0.41
H 0.91 -0.62 -1.08
H 0.85 0.93 6.27
H -0.76 -0.86 6.22
H 0.85 3.56 3.56
H 1.89 -5.11 2.62
H 2.07 -3.83 0.58
H 2.29 -2.13 4.78
H 2.18 2.39 0.46
H 3.65 0.95 3.38
H 3.55 -0.78 1.71

---

Spider cut from silicon, H32Si28, heated, 1.5 ps at each temperature:

temperature (K)  bonds left from before heating  pieces  outcome
300              100%                            1       holds its shape
700              100%                            1       holds its shape
1100             100%                            1       holds its shape
1600             100%                            1       holds its shape
2200             100%                            1       holds its shape

Relaxed (Å):
Si -3.59 -3.60 1.95
Si -3.78 1.45 0.91
Si -1.60 -4.24 3.00
Si -2.75 -2.67 -0.02
Si -2.06 0.54 2.20
Si -2.56 2.73 -0.61
Si -1.04 -6.25 1.93
Si -1.50 -4.17 -1.31
Si -1.18 -1.22 0.92
Si -1.21 1.33 -1.90
Si -1.20 3.93 0.86
Si -0.02 -5.45 -0.01
Si -0.24 -3.02 -2.91
Si 0.04 -2.70 2.27
Si 0.15 -0.06 -0.60
Si -0.36 2.19 2.17
Si 1.50 -3.98 0.96
Si 1.32 -1.57 -1.93
Si 1.27 -1.45 3.81
Si 1.36 1.17 0.96
Si 2.78 -2.68 -0.50
Si 2.63 -0.14 2.44
Si 3.19 2.44 0.25
Si 3.98 -1.21 0.86
Si 3.52 3.49 2.31
Si 4.91 0.82 0.14
Si 4.09 1.49 3.37
Si 6.06 1.18 2.14
H -4.49 -4.75 1.75
H -4.30 -2.54 2.70
H -4.62 0.40 0.28
H -4.66 2.34 1.72
H -1.71 -4.36 4.47
H -3.76 -1.98 -0.87
H -2.46 0.12 3.56
H -3.40 3.59 -1.48
H -2.25 -7.07 1.68
H -0.07 -7.05 2.70
H -2.42 -5.10 -2.02
H -2.05 0.47 -2.77
H -0.34 2.15 -2.78
H -2.02 4.88 1.65
H -0.11 4.67 0.19
H 0.60 -6.49 -0.86
H 0.48 -4.01 -3.76
H -1.14 -2.23 -3.79
H 0.07 2.59 3.54
H 2.40 -4.73 1.88
H 2.07 -0.84 -2.98
H 0.39 -0.58 4.63
H 2.06 -2.31 4.72
H 3.71 -3.55 -1.26
H 3.01 3.28 -0.96
H 5.07 -1.99 1.52
H 2.27 4.14 2.77
H 4.63 4.46 2.38
H 5.70 0.82 -1.12
H 4.19 1.48 4.85
H 6.89 0.02 2.53
H 6.89 2.41 2.17